Reaction energies (computed, isolated molecules, 298.15 K, from a machine-learned potential, ±3 kJ/mol)

reaction: type | ΔH (kJ/mol) | ΔG (kJ/mol)
O=C(OCO)C(O)F + C → CC(=O)OCO + OCF: exchange of groups with methane | 6.0 | -5.2
O=C(OCO)C(O)F + C → CC(O)F + O=COCO: exchange of groups with methane | 10.5 | 2.5
O=C(OCO)C(O)F + ClCl → O=C(OC(O)Cl)C(O)F + Cl: chlorination of a saturated carbon | -119.7 | -116.6
O=C(OCO)C(O)F + O → O=C(O)C(O)F + OCO: hydrolysis of the C(=O)-O bond | 14.8 | 9.9
O=C(OCO)C(O)[N+](=O)[O-] + 3 [H][H] → NC(O)C(=O)OCO + 2 O: reduction of the nitro group with hydrogen | -466.1 | -451.7
O=C(OCO)C(O)[N+](=O)[O-] → O=C(OCO)C(=O)[N+](=O)[O-] + [H][H]: loss of hydrogen from the alcohol | 123.9 | 85.7
O=C(OCO)C(O)[N+](=O)[O-] + ClCl → O=C(OCO)C(O)(Cl)[N+](=O)[O-] + Cl: chlorination of a saturated carbon | -98.9 | -94.9
O=C(OCO)C(O)[N+](=O)[O-] → O=COC(=O)C(O)[N+](=O)[O-] + [H][H]: loss of hydrogen from the alcohol | 73.2 | 33.4